Electron affinities of radicals (calculated, gas phase, 298.15 K, ±3 kJ/mol):

| radical | anion | electron affinity (kJ/mol) |
| --- | --- | --- |
| FC1=C[N]c2cc(Cc3ccccc3)ccc21 | Fc1c[n-]c2cc(Cc3ccccc3)ccc12 | 243 |